# Conformers (computed, gas phase, atoms numbered as in the SMILES, hydrogens last, ±0.4 kJ/mol)

## FC(F)(F)c1ccc([C@@H]2N[C@@H]2Cl)cc1

| conformer | shape | energy above the lowest (kJ/mol) |
| --- | --- | --- |
| 1 | F1-C2-C5-C6 67°; C7-C8-C9-N10 -175° | 0.00 |
| 2 | F1-C2-C5-C6 -41°; C7-C8-C9-N10 151° | 8.05 |

## FC(F)(F)c1ccc([C@@H]2N[C@H]2c2cccs2)cc1

| conformer | shape | energy above the lowest (kJ/mol) |
| --- | --- | --- |
| 1 | F1-C2-C5-C6 69°; C7-C8-C9-N10 -172°; N10-C11-C12-C13 85° | 0.00 |
| 2 | F1-C2-C5-C6 22°; C7-C8-C9-N10 13°; N10-C11-C12-C13 -35° | 0.34 |
| 3 | F1-C2-C5-C6 -41°; C7-C8-C9-N10 -150°; N10-C11-C12-C13 1° | 1.56 |
| 4 | F1-C2-C5-C6 95°; C7-C8-C9-N10 -77°; N10-C11-C12-C13 1° | 7.53 |
| 5 | F1-C2-C5-C6 -34°; C7-C8-C9-N10 112°; N10-C11-C12-C13 106° | 12.51 |

## FC(F)[C@@H]1N[C@@H]1C1CC1

| conformer | shape | energy above the lowest (kJ/mol) |
| --- | --- | --- |
| 1 | F1-C2-C4-N5 154°; N5-C6-C7-C8 -6° | 0.00 |
| 2 | F1-C2-C4-N5 154°; N5-C6-C7-C8 113° | 5.82 |
| 3 | F1-C2-C4-N5 162°; N5-C6-C7-C8 3° | 13.36 |
| 4 | F1-C2-C4-N5 -97°; N5-C6-C7-C8 102° | 13.85 |
| 5 | F1-C2-C4-N5 -85°; N5-C6-C7-C8 114° | 16.52 |

## FC(F)[C@@H]1N[C@H]1C1CC1

| conformer | shape | energy above the lowest (kJ/mol) |
| --- | --- | --- |
| 1 | F1-C2-C4-N5 37°; N5-C6-C7-C8 -51° | 0.00 |
| 2 | F1-C2-C4-N5 154°; N5-C6-C7-C8 129° | 2.49 |
| 3 | F1-C2-C4-N5 -78°; N5-C6-C7-C8 -52° | 3.13 |
| 4 | F1-C2-C4-N5 170°; N5-C6-C7-C8 62° | 7.23 |
| 5 | F1-C2-C4-N5 -79°; N5-C6-C7-C8 -179° | 8.97 |

## FC(F)[C@@H]1N[C@@H]1[C@@H]1CO1

| conformer | shape | energy above the lowest (kJ/mol) |
| --- | --- | --- |
| 1 | F1-C2-C4-N5 151°; N5-C6-C7-C8 36° | 0.00 |
| 2 | F1-C2-C4-N5 157°; N5-C6-C7-C8 51° | 0.22 |
| 3 | F1-C2-C4-N5 151°; N5-C6-C7-C8 176° | 3.03 |
| 4 | F1-C2-C4-N5 45°; N5-C6-C7-C8 -178° | 9.44 |

## FC(F)[C@@H]1N[C@@H]1[C@H]1CO1

| conformer | shape | energy above the lowest (kJ/mol) |
| --- | --- | --- |
| 1 | F1-C2-C4-N5 153°; N5-C6-C7-C8 5° | 0.00 |
| 2 | F1-C2-C4-N5 155°; N5-C6-C7-C8 121° | 4.29 |
| 3 | F1-C2-C4-N5 -88°; N5-C6-C7-C8 -124° | 6.93 |
| 4 | F1-C2-C4-N5 44°; N5-C6-C7-C8 10° | 8.77 |